## Reaction energies (computed, gas phase, 298.15 K, machine-learned potential, ±3 kJ/mol)

reaction: type, ΔH (kJ/mol)
O=CN1CCCCC1 + ClCl -> O=CN1CCCCC1Cl + Cl: chlorination of a saturated carbon, -136
O=CN1CCCCC1 + OO -> O=C(O)N1CCCCC1 + O: oxidation of the C(=O)-H group with hydrogen peroxide, -343
O=CN1CCCCC1 + ClCl -> O=CN1CCC(Cl)CC1 + Cl: chlorination of a saturated carbon, -131